**Proton affinities (computed, isolated molecules, 298.15 K, machine-learned potential, ±0.02 eV)**

CC(=O)N1CCC(N)C1

ion formed: atom; proton affinity (eV)
CC(=[OH+])N1CCC(N)C1: O; 9.726
CC(=O)N1CCC([NH3+])C1: N; 9.629

CC(=O)N1CCC(O)C1

CC(=[OH+])N1CCC(O)C1: O; 9.633
CC(=O)N1CCC([OH2+])C1: O; 8.156

CC(C)C1CCN(F)C1

CC(C)C1CC[NH+](F)C1: N; 9.171

CC(C)C1CCNC1

CC(C)C1CC[NH2+]C1: N; 9.943

CC(C)N1CCC(N)C1

CC(C)[NH+]1CCC(N)C1: N; 10.404
CC(C)N1CCC([NH3+])C1: N; 9.888

CC(C)N1CCC(S)C1

CC(C)[NH+]1CCC(S)C1: N; 10.156

CC(C)N1CCCC1

CC(C)[NH+]1CCCC1: N; 10.169

CC1CCN(Br)C1

CC1CC[NH+](Br)C1: N; 9.385

CC1CCN(C#N)C1

CC1CCN(C#[NH+])C1: N; 9.125
CC1CC[NH+](C#N)C1: N; 8.437

CC1CCN(C(C)C)C1

CC1CC[NH+](C(C)C)C1: N; 10.225

CC1CCN(C(N)=O)C1

CC1CCN(C(N)=[OH+])C1: O; 9.658

CC1CCN(C)C1

CC1CC[NH+](C)C1: N; 10.024